# Vibrations of N#CC(=O)/C=C/[C@H](O)C#N, C6H4N2O2 (computed, gas phase, harmonic)

Vibrational wavenumbers, cm⁻¹: 35, 91, 112, 124, 157, 209, 247, 271, 347, 368, 392, 498, 582, 614, 658, 728, 766, 843, 908, 1013, 1085, 1097, 1235, 1263, 1276, 1328, 1359, 1423, 1688, 1739, 2269, 2294, 3081, 3171, 3191, 3812
Zero-point energy: 240.9 kJ/mol
Entropy at 298.15 K (vibrations below 60 cm^-1 counted as 60): 416.5 J/(mol K)
Rotational constants (GHz): 2.381, 0.732, 0.577